# Computed tautomeric equilibria (isolated molecules, 298.15 K, ±2 kJ/mol)

tautomer A,tautomer B,ΔH (A to B) (kJ/mol),ΔG (A to B) (kJ/mol)
O=Cc1cccc(N=CCO)c1,O=CCNc1cccc(C=O)c1,-18,-18
O=Cc1cccc(NC=CO)c1,O=CCNc1cccc(C=O)c1,-23,-20
N#CC=C1N=C(c2ccncc2)C=CN1,N#CCc1nccc(-c2ccncc2)n1,-47,-47
N#CC=C1N=CC=C(c2ccncc2)N1,N#CCc1nccc(-c2ccncc2)n1,-52,-52
CNS(=O)(=O)C=C(O)OC,CNS(=O)(=O)CC(=O)OC,-71,-74
CNC(O)=Nc1ccc(C)cc1,CNC(=O)Nc1ccc(C)cc1,-52,-53
CN=C(O)Nc1ccc(C)cc1,CNC(=O)Nc1ccc(C)cc1,-70,-71
CP(C)C(=O)C=C(O)Cc1ccccc1,CP(C)C(O)=CC(=O)Cc1ccccc1,4,5
CP(C)C(O)=CC(O)=Cc1ccccc1,CP(C)C(O)=CC(=O)Cc1ccccc1,-52,-51
CP(C)C(=O)CC(O)=Cc1ccccc1,CP(C)C(O)=CC(=O)Cc1ccccc1,-34,-32
CP(C)C(=O)CC(=O)Cc1ccccc1,CP(C)C(O)=CC(=O)Cc1ccccc1,-3,-1
C=C(O)C(O)C=CC#N,CC(=O)C(=O)CCC#N,-99,-103
CC(=O)C(O)=CCC#N,CC(=O)C(=O)CCC#N,-10,-14
CC(=O)C(O)C=CC#N,CC(=O)C(=O)CCC#N,-40,-44
C=C(O)C(O)=CCC#N,CC(=O)C(=O)CCC#N,-78,-82
CCC=C(O)CC(F)(F)F,CCCC(=O)CC(F)(F)F,-39,-38
CCCC(O)=CC(F)(F)F,CCCC(=O)CC(F)(F)F,-34,-35
O=C(O)NC(S)=Nc1ccccc1,O=C(O)NC(=S)Nc1ccccc1,-43,-40
O=C(O)N=C(S)Nc1ccccc1,O=C(O)NC(=S)Nc1ccccc1,-50,-49
OC(O)=NC(S)=Nc1ccccc1,O=C(O)NC(=S)Nc1ccccc1,-74,-73
OC(O)=NC(=S)Nc1ccccc1,O=C(O)NC(=S)Nc1ccccc1,-53,-55
C=C(O)c1cccc(C(O)=CC(F)(F)F)c1,CC(=O)c1cccc(C(=O)CC(F)(F)F)c1,-88,-90
C=C(O)c1cccc(C(=O)CC(F)(F)F)c1,CC(=O)c1cccc(C(=O)CC(F)(F)F)c1,-50,-51
CC(=O)c1cccc(C(O)=CC(F)(F)F)c1,CC(=O)c1cccc(C(=O)CC(F)(F)F)c1,-37,-38
COC(=O)C1CCC(O)=C([N+](=O)[O-])C1,COC(=O)C1CCC(=O)C([N+](=O)[O-])C1,7,5
COC(=O)C1CC=C(O)C([N+](=O)[O-])C1,COC(=O)C1CCC(=O)C([N+](=O)[O-])C1,-28,-30
COC(O)=C1CCC(=O)C(=[N+]([O-])O)C1,COC(=O)C1CCC(=O)C([N+](=O)[O-])C1,-118,-119
COC(=O)C1CC=C(O)C(=[N+]([O-])O)C1,COC(=O)C1CCC(=O)C([N+](=O)[O-])C1,-48,-50
O=C(O)COC(O)C(=O)Cc1ccccc1,O=C(O)COC(=O)C(O)Cc1ccccc1,-52,-51
O=C(O)COC(O)=C(O)Cc1ccccc1,O=C(O)COC(=O)C(O)Cc1ccccc1,-109,-109
O=C(O)COC(O)C(O)=Cc1ccccc1,O=C(O)COC(=O)C(O)Cc1ccccc1,-85,-86
O=C(Cc1ccccc1)C(O)OC=C(O)O,O=C(O)COC(=O)C(O)Cc1ccccc1,-149,-149
CCC1Cc2nn[nH]c21,CCC1Cc2[nH]nnc21,-1,-1
CCC1Cc2n[nH]nc21,CCC1Cc2[nH]nnc21,16,16